Conformers, calculated (gas phase, atoms numbered as in the SMILES, hydrogens last, ±0.004 eV)

C[C@H]1[C@H](N(C)[C@H]2CCC[C@@](CO)(NCCO)C2)C1([N+](=O)[O-])[N+](=O)[O-]

{"conformer": "1", "shape": "C2-C3-N4-C5 -152°; C3-N4-C6-C7 -179°; C9-C10-C11-O12 61°; C10-C11-O12-H42 42°; C9-C10-N13-C14 167°; N4 on C6 equatorial; C11 on C10 axial; N13 on C10 equatorial; hydrogen bond O12-H···N13 2.25 Å", "relative_energy_ev": 0.000}
{"conformer": "2", "shape": "C2-C3-N4-C5 71°; C3-N4-C6-C7 -40°; C9-C10-C11-O12 65°; C10-C11-O12-H42 31°; C9-C10-N13-C14 174°; N4 on C6 equatorial; C11 on C10 axial; N13 on C10 equatorial; hydrogen bond O12-H···N13 2.09 Å; hydrogen bond O16-H···O24 2.23 Å", "relative_energy_ev": 0.003}
{"conformer": "3", "shape": "C2-C3-N4-C5 -160°; C3-N4-C6-C7 78°; C9-C10-C11-O12 -167°; C10-C11-O12-H42 -88°; C9-C10-N13-C14 171°; N4 on C6 equatorial; C11 on C10 axial; N13 on C10 equatorial; hydrogen bond O12-H···O16 1.87 Å", "relative_energy_ev": 0.048}
{"conformer": "4", "shape": "C2-C3-N4-C5 -156°; C3-N4-C6-C7 -75°; C9-C10-C11-O12 171°; C10-C11-O12-H42 81°; C9-C10-N13-C14 -63°; N4 on C6 equatorial; C11 on C10 axial; N13 on C10 equatorial", "relative_energy_ev": 0.094}
{"conformer": "5", "shape": "C2-C3-N4-C5 8°; C3-N4-C6-C7 -167°; C9-C10-C11-O12 59°; C10-C11-O12-H42 165°; C9-C10-N13-C14 54°; N4 on C6 equatorial; C11 on C10 axial; N13 on C10 equatorial", "relative_energy_ev": 0.217}

C[C@H]1[C@H](N(C)[C@@H]2CCC[C@](CO)(NCCO)C2)C1([N+](=O)[O-])[N+](=O)[O-]

{"conformer": "1", "shape": "C2-C3-N4-C5 -152°; C3-N4-C6-C7 -55°; C9-C10-C11-O12 -177°; C10-C11-O12-H42 -86°; C9-C10-N13-C14 -61°; N4 on C6 equatorial; C11 on C10 axial; N13 on C10 equatorial; hydrogen bond O16-H···N13 2.23 Å", "relative_energy_ev": 0.000}
{"conformer": "2", "shape": "C2-C3-N4-C5 -33°; C3-N4-C6-C7 -163°; C9-C10-C11-O12 -61°; C10-C11-O12-H42 -42°; C9-C10-N13-C14 -52°; N4 on C6 equatorial; C11 on C10 axial; N13 on C10 equatorial; hydrogen bond O12-H···N13 2.17 Å", "relative_energy_ev": 0.008}
{"conformer": "3", "shape": "C2-C3-N4-C5 60°; C3-N4-C6-C7 62°; C9-C10-C11-O12 74°; C10-C11-O12-H42 -180°; C9-C10-N13-C14 -161°; N4 on C6 equatorial; C11 on C10 axial; N13 on C10 equatorial; hydrogen bond O16-H···N13 2.25 Å", "relative_energy_ev": 0.014}
{"conformer": "4", "shape": "C2-C3-N4-C5 -154°; C3-N4-C6-C7 56°; C9-C10-C11-O12 -67°; C10-C11-O12-H42 85°; C9-C10-N13-C14 176°; N4 on C6 equatorial; C11 on C10 axial; N13 on C10 equatorial", "relative_energy_ev": 0.034}
{"conformer": "5", "shape": "C2-C3-N4-C5 61°; C3-N4-C6-C7 62°; C9-C10-C11-O12 -60°; C10-C11-O12-H42 173°; C9-C10-N13-C14 -178°; N4 on C6 equatorial; C11 on C10 axial; N13 on C10 equatorial", "relative_energy_ev": 0.173}

C1C[C@H]2CC[C@@H]3CC[C@]23C1

{"conformer": "1", "shape": "differs in other angles", "relative_energy_ev": 0.000}
{"conformer": "2", "shape": "differs in other angles", "relative_energy_ev": 0.100}

CC(=O)CC/C(=N/O)OC(F)(F)F

{"conformer": "1", "shape": "C1-C2-C4-C5 156°; C2-C4-C5-C6 -70°; C4-C5-C6-N7 -3°; C6-N7-O8-H21 -178°; C5-C6-O9-C10 -31°", "relative_energy_ev": 0.000}
{"conformer": "2", "shape": "C1-C2-C4-C5 -176°; C2-C4-C5-C6 -177°; C4-C5-C6-N7 -109°; C6-N7-O8-H21 179°; C5-C6-O9-C10 52°", "relative_energy_ev": 0.018}
{"conformer": "3", "shape": "C1-C2-C4-C5 150°; C2-C4-C5-C6 -69°; C4-C5-C6-N7 -3°; C6-N7-O8-H21 -2°; C5-C6-O9-C10 -39°", "relative_energy_ev": 0.041}
{"conformer": "4", "shape": "C1-C2-C4-C5 -177°; C2-C4-C5-C6 -178°; C4-C5-C6-N7 -118°; C6-N7-O8-H21 -179°; C5-C6-O9-C10 -118°", "relative_energy_ev": 0.048}
{"conformer": "5", "shape": "C1-C2-C4-C5 165°; C2-C4-C5-C6 -70°; C4-C5-C6-N7 127°; C6-N7-O8-H21 178°; C5-C6-O9-C10 -73°", "relative_energy_ev": 0.068}